# Computed conformers (isolated molecules, atoms numbered as in the SMILES, hydrogens last, ±0.004 eV)

## CS(=O)(=O)/C(=C/Oc1ccccc1)C1CC1

conformer,shape,relative energy (eV)
1,C1-S2-C5-C6 118°; C5-C6-O7-C8 -163°; C6-O7-C8-C9 35°; S2-C5-C14-C15 -57°,0.000
2,C1-S2-C5-C6 -108°; C5-C6-O7-C8 163°; C6-O7-C8-C9 150°; S2-C5-C14-C15 152°,0.010
3,C1-S2-C5-C6 -122°; C5-C6-O7-C8 -169°; C6-O7-C8-C9 36°; S2-C5-C14-C15 57°,0.011

## CS(=O)(=O)/C(=C\Oc1ccccc1)C1CC1

conformer,shape,relative energy (eV)
1,C1-S2-C5-C6 60°; C5-C6-O7-C8 150°; C6-O7-C8-C9 -35°; S2-C5-C14-C15 -146°,0.000
2,C1-S2-C5-C6 -54°; C5-C6-O7-C8 161°; C6-O7-C8-C9 -35°; S2-C5-C14-C15 80°,0.001
3,C1-S2-C5-C6 70°; C5-C6-O7-C8 147°; C6-O7-C8-C9 -33°; S2-C5-C14-C15 88°,0.004